Distorted molecules: calculated positions (Å) and forces (eV/Å, ±0.009); atoms in the order of the SMILES, hydrogens last

**CC#C/C=N/CN(C)C**

Energy above the relaxed shape: 0.867 eV

C1: at (-0.804, 4.314, -1.376); force (0.966, 4.841, 4.255)
C2: at (-0.187, 3.216, -0.780); force (0.507, -2.068, -0.107)
C3: at (0.280, 2.160, -0.426); force (0.103, -0.186, 0.151)
C4: at (0.877, 0.945, 0.037); force (0.051, 0.029, 0.093)
N5: at (0.554, -0.193, -0.436); force (-0.007, 0.062, 0.006)
C6: at (1.249, -1.345, 0.138); force (-0.006, 0.001, -0.004)
N7: at (0.352, -2.365, 0.613); force (-0.003, 0.022, 0.054)
C8: at (-0.493, -1.888, 1.694); force (0.008, -0.028, -0.016)
C9: at (-0.440, -2.955, -0.453); force (-0.004, -0.005, -0.042)
H10: at (-1.843, 4.364, -1.377); force (-1.708, -0.524, -0.514)
H11: at (-0.328, 4.776, -2.179); force (0.615, 0.116, -1.721)
H12: at (-0.598, 5.263, -0.505); force (-0.535, -2.253, -2.159)
H13: at (1.633, 1.047, 0.824); force (0.010, -0.021, -0.004)
H14: at (1.900, -1.040, 0.967); force (-0.002, -0.003, -0.005)
H15: at (1.864, -1.774, -0.654); force (0.001, 0.002, 0.002)
H16: at (0.129, -1.468, 2.484); force (0.012, 0.008, 0.009)
H17: at (-1.050, -2.727, 2.108); force (0.005, 0.008, -0.008)
H18: at (-1.209, -1.122, 1.370); force (-0.007, 0.005, -0.005)
H19: at (-1.147, -2.247, -0.900); force (0.005, -0.009, 0.006)
H20: at (0.223, -3.319, -1.237); force (-0.006, 0.002, 0.005)
H21: at (-0.996, -3.802, -0.053); force (-0.005, 0.002, 0.003)

**C=CCCO/C=C/SC**

Energy above the relaxed shape: 4.946 eV

C1: at (-3.445, 1.666, 1.245); force (6.472, 0.382, -9.923)
C2: at (-1.990, 1.930, 0.901); force (-10.532, -3.476, -6.033)
C3: at (-1.531, 1.819, -0.577); force (0.272, -0.869, 0.617)
C4: at (-0.482, 0.690, -0.866); force (-2.380, 3.075, 9.045)
O5: at (0.701, 1.103, 0.066); force (-7.228, 3.094, -2.474)
C6: at (1.538, 0.225, 0.002); force (8.826, 1.289, 6.674)
C7: at (1.768, -0.883, -0.525); force (-3.066, -6.603, -5.745)
S8: at (3.289, -1.704, -0.602); force (-0.186, -1.250, 0.086)
C9: at (2.771, -3.351, 0.033); force (-4.644, 2.113, 2.547)
H10: at (-4.205, 1.383, 0.403); force (1.588, 0.640, 2.011)
H11: at (-3.586, 1.680, 2.175); force (-2.042, 0.115, 7.218)
H12: at (-1.370, 2.140, 1.582); force (4.679, 1.600, 5.182)
H13: at (-1.084, 2.794, -0.801); force (-0.178, -0.259, -0.619)
H14: at (-2.357, 1.512, -1.253); force (0.129, 0.891, 0.520)
H15: at (-0.219, 0.645, -1.777); force (2.325, -0.184, -6.517)
H16: at (-0.883, -0.238, -0.487); force (0.147, -0.330, 0.084)
H17: at (2.440, 0.453, 0.788); force (-1.696, 0.027, -1.713)
H18: at (0.854, -1.310, -1.226); force (2.562, 0.669, 1.426)
H19: at (3.485, -4.028, 0.171); force (3.820, -2.162, 0.202)
H20: at (2.403, -3.153, 1.171); force (0.512, -0.440, -2.662)
H21: at (1.972, -3.995, -0.464); force (0.619, 1.679, 0.073)

**CS[C@@H]1CC[C@@H](CN)CC1**

Energy above the relaxed shape: 9.310 eV

C1: at (-0.461, 3.793, -1.777); force (-3.164, -5.046, 3.752)
S2: at (1.011, 3.059, -0.866); force (-2.431, -0.677, -0.552)
C3: at (0.460, 1.169, -0.716); force (-3.299, 3.882, -3.607)
C4: at (-0.801, 0.836, 0.281); force (1.896, 18.808, -4.096)
C5: at (-1.100, -0.340, 0.101); force (-4.465, -18.152, 1.977)
C6: at (0.129, -1.173, 0.544); force (-1.626, 0.609, 7.325)
C7: at (-0.194, -2.538, 0.809); force (2.124, -7.513, -0.269)
N8: at (-1.154, -2.951, 1.827); force (-0.306, 3.666, -0.536)
C9: at (1.329, -0.999, -0.134); force (2.552, 3.774, -4.748)
C10: at (1.700, 0.577, -0.407); force (2.856, -3.663, 2.017)
H11: at (-1.626, 3.605, -1.158); force (3.416, 0.118, -1.150)
H12: at (-0.720, 3.302, -2.674); force (0.479, -0.124, -1.307)
H13: at (-0.490, 4.779, -1.727); force (0.652, 4.377, -0.447)
H14: at (0.064, 0.966, -1.740); force (0.516, -0.058, 0.487)
H15: at (-1.835, 1.553, -0.206); force (3.079, -1.268, 1.442)
H16: at (-0.353, 1.432, 1.033); force (-0.729, -0.579, 2.307)
H17: at (-1.989, -0.735, 1.020); force (2.104, 0.850, -3.016)
H18: at (-1.364, -0.865, -0.936); force (0.110, 1.832, 1.864)
H19: at (0.491, -0.879, 1.952); force (-1.159, 0.033, -3.425)
H20: at (-0.508, -3.067, -0.193); force (0.374, 0.823, 1.640)
H21: at (0.917, -3.206, 1.128); force (-2.604, 2.045, -1.270)
H22: at (-0.913, -2.724, 2.762); force (0.654, 0.914, 0.609)
H23: at (-1.389, -3.872, 1.909); force (-0.453, -2.947, -0.880)
H24: at (2.231, -1.496, 0.070); force (0.702, -1.050, 1.068)
H25: at (1.124, -1.200, -1.199); force (0.040, -0.743, -0.071)
H26: at (1.982, 1.086, 0.529); force (0.649, -0.569, 0.000)
H27: at (2.614, 0.539, -1.123); force (-1.974, 0.658, 0.887)